Tautomeric equilibria, computed (isolated molecules, 298.15 K, ±0.016 to 0.03 eV):

tautomer A: tautomer B | ΔH (A to B) (eV) | ΔG (A to B) (eV) | B at equilibrium (%)
- C=C(O)Oc1cccc(NCCO)c1: CC(=O)Oc1cccc(NCCO)c1 | -1.060 | -1.070 | >99
- C=C(O)Oc1ccc2cccc(S(C)(=O)=O)c2c1: CC(=O)Oc1ccc2cccc(S(C)(=O)=O)c2c1 | -1.103 | -1.119 | >99
- CS(=O)(=O)C1CCC=C1O: CS(=O)(=O)C1CCCC1=O | -0.360 | -0.365 | >99
- CS(=O)(=O)C1=C(O)CCC1: CS(=O)(=O)C1CCCC1=O | -0.193 | -0.203 | >99
- [N-]=[N+]=CC(O)=CCN: [N-]=[N+]=CC(=O)CCN | -0.484 | -0.496 | >99
- CC(C)(C)c1cnc(Cl)[nH]1: CC(C)(C)c1c[nH]c(Cl)n1 | -0.054 | -0.051 | 88
- O=[N+]([O-])c1ccc2[nH]c([N+](=O)[O-])nc2c1: O=[N+]([O-])c1ccc2nc([N+](=O)[O-])[nH]c2c1 | 0.003 | 0.003 | 47
- C=C(CC=S)c1cccs1: C=C(C=CS)c1cccs1 | -0.172 | -0.169 | >99
- O=Cc1ccc2c(c1)N=CC2C(F)(F)F: O=Cc1ccc2c(C(F)(F)F)c[nH]c2c1 | -0.549 | -0.551 | >99
- OC=c1ccc2c(c1)N=CC=2C(F)(F)F: O=Cc1ccc2c(C(F)(F)F)c[nH]c2c1 | -1.328 | -1.331 | >99
- O=CC1C=CC2=C(C(F)(F)F)C=NC2=C1: O=Cc1ccc2c(C(F)(F)F)c[nH]c2c1 | -1.675 | -1.651 | >99